Isomers, calculated (gas phase, 298.15 K, ±0.01 eV):

C11H11F3O:

isomer	enthalpy above the lowest of these (eV)
FC(F)(F)[C@@H]1C[C@H](c2ccccc2)CO1	0.000
FC(F)(F)[C@@H]1C[C@@H](c2ccccc2)CO1	0.011

C6H6F4O:

isomer	enthalpy above the lowest of these (eV)
O=C[C@@H](/C=C/CF)C(F)(F)F	0.000
O=C[C@@H](/C=C\CF)C(F)(F)F	0.049

C11H12BClO2S:

isomer	enthalpy above the lowest of these (eV)
C=C[C@@H](S/C=C\B(O)O)c1ccc(Cl)cc1	0.000
C=C[C@@H](S/C=C/B(O)O)c1ccc(Cl)cc1	0.023

C4H9FSi:

isomer	enthalpy above the lowest of these (eV)
FC/C=C/C[SiH3]	0.000
FC/C=C\C[SiH3]	0.052

C10H17NO3:

isomer	enthalpy above the lowest of these (eV)
CC(C)(C)[C@@H]1C(=O)NC(=O)[C@H]1CCO	0.000
CC(C)(C)[C@@H]1C(=O)NC(=O)[C@@H]1CCO	0.217

C9H14F3NO:

isomer	enthalpy above the lowest of these (eV)
OC[C@@H]1C[C@@H]2NCC[C@@H]2[C@H]1C(F)(F)F	0.000
OC[C@@H]1C[C@@H]2NCC[C@@H]2[C@@H]1C(F)(F)F	0.237
OC[C@@H]1C[C@@H]2NCC[C@H]2[C@H]1C(F)(F)F	0.627
OC[C@@H]1C[C@@H]2NCC[C@H]2[C@@H]1C(F)(F)F	0.701